# Geometry, computed (isolated molecules, Å, at the energy minimum)

31
C11H15NO3S
C -1.545 0.890 -0.718
C 0.041 -0.562 -1.966
C 3.329 -0.050 -0.325
H 0.094 2.426 -1.508
C -0.344 -0.287 1.904
O -1.125 -1.953 0.380
C -0.853 -2.762 -0.742
C -0.210 0.128 -0.613
H -1.348 0.130 1.980
C 0.942 1.167 -0.351
H 0.181 -3.118 -0.696
H -0.261 -1.077 2.651
H -1.535 -3.607 -0.711
H -0.217 2.377 0.975
C 2.248 0.482 -0.351
C -0.160 -0.908 0.532
S -1.123 -1.903 -2.305
N -2.641 0.296 -0.218
H 0.834 -1.370 0.483
H -3.522 0.735 -0.422
H 1.524 2.550 1.166
H -0.049 0.159 -2.776
H 1.686 0.347 2.244
O 1.012 2.128 -1.380
O -1.607 1.994 -1.254
H 1.056 -0.960 -1.975
C 0.725 1.825 1.020
H -2.603 -0.674 0.049
C 0.698 0.802 2.150
H 4.287 -0.508 -0.318
H 0.486 1.302 3.095
SMILES: C#C[C@]1(O)CCC[C@H]2OCSC[C@@]21C(N)=O